# Computed conformers (isolated molecules, atoms numbered as in the SMILES, hydrogens last, machine-learned potential, ±0.004 eV)

## C#CCC(=O)OCN(C)C

conformer	shape	ΔE (eV)
1	C2-C3-C4-O5 -138°; C3-C4-O6-C7 179°; C4-O6-C7-N8 176°; O6-C7-N8-C9 65°	0.000
2	C2-C3-C4-O5 133°; C3-C4-O6-C7 179°; C4-O6-C7-N8 -174°; O6-C7-N8-C9 64°	0.000
3	C2-C3-C4-O5 -119°; C3-C4-O6-C7 -178°; C4-O6-C7-N8 179°; O6-C7-N8-C9 65°	0.003
4	C2-C3-C4-O5 0°; C3-C4-O6-C7 -180°; C4-O6-C7-N8 -180°; O6-C7-N8-C9 65°	0.011

## CC(=O)Nc1cccc(/C=N/[C@H]2NCCC[C@@H]2C=O)c1

conformer	shape	ΔE (eV)
1	C1-C2-N4-C5 178°; C2-N4-C5-C6 1°; C8-C9-C10-N11 -174°; C10-N11-C12-N13 128°; C16-C17-C18-O19 -100°; N11 on C12 equatorial; C18 on C17 equatorial	0.000
2	C1-C2-N4-C5 -180°; C2-N4-C5-C6 178°; C8-C9-C10-N11 0°; C10-N11-C12-N13 17°; C16-C17-C18-O19 -122°; N11 on C12 axial; C18 on C17 axial	0.003
3	C1-C2-N4-C5 176°; C2-N4-C5-C6 -170°; C8-C9-C10-N11 -177°; C10-N11-C12-N13 17°; C16-C17-C18-O19 -122°; N11 on C12 axial; C18 on C17 axial	0.020
4	C1-C2-N4-C5 -177°; C2-N4-C5-C6 175°; C8-C9-C10-N11 0°; C10-N11-C12-N13 114°; C16-C17-C18-O19 -14°; N11 on C12 equatorial; C18 on C17 equatorial	0.023
5	C1-C2-N4-C5 -176°; C2-N4-C5-C6 173°; C8-C9-C10-N11 179°; C10-N11-C12-N13 112°; C16-C17-C18-O19 -16°; N11 on C12 equatorial; C18 on C17 equatorial	0.043

## CC(=O)Nc1cccc(/C=N\[C@H]2NCCC[C@H]2C=O)c1

conformer	shape	ΔE (eV)
1	C1-C2-N4-C5 -179°; C2-N4-C5-C6 0°; C8-C9-C10-N11 57°; C10-N11-C12-N13 102°; C16-C17-C18-O19 146°; N11 on C12 axial; C18 on C17 equatorial	0.000
2	C1-C2-N4-C5 177°; C2-N4-C5-C6 5°; C8-C9-C10-N11 125°; C10-N11-C12-N13 127°; C16-C17-C18-O19 -7°; N11 on C12 axial; C18 on C17 equatorial	0.032
3	C1-C2-N4-C5 -175°; C2-N4-C5-C6 168°; C8-C9-C10-N11 -136°; C10-N11-C12-N13 50°; C16-C17-C18-O19 -18°; N11 on C12 axial; C18 on C17 equatorial	0.045
4	C1-C2-N4-C5 -177°; C2-N4-C5-C6 -175°; C8-C9-C10-N11 -62°; C10-N11-C12-N13 133°; C16-C17-C18-O19 -133°; N11 on C12 axial; C18 on C17 equatorial	0.060

## O=C(O)CCc1cccc(C2CC2)c1

conformer	shape	ΔE (eV)
1	O1-C2-O3-H15 0°; O1-C2-C4-C5 1°; C2-C4-C5-C6 180°; C4-C5-C6-C7 -90°; C9-C10-C11-C12 144°	0.000
2	O1-C2-O3-H15 1°; O1-C2-C4-C5 24°; C2-C4-C5-C6 71°; C4-C5-C6-C7 82°; C9-C10-C11-C12 -147°	0.020
3	O1-C2-O3-H15 0°; O1-C2-C4-C5 132°; C2-C4-C5-C6 -61°; C4-C5-C6-C7 -79°; C9-C10-C11-C12 143°	0.024
4	O1-C2-O3-H15 0°; O1-C2-C4-C5 -131°; C2-C4-C5-C6 61°; C4-C5-C6-C7 -101°; C9-C10-C11-C12 143°	0.030
5	O1-C2-O3-H15 1°; O1-C2-C4-C5 -101°; C2-C4-C5-C6 179°; C4-C5-C6-C7 -92°; C9-C10-C11-C12 -35°	0.031